## Conformers (computed, gas phase, atoms numbered as in the SMILES, hydrogens last, from a machine-learned potential, ±0.004 eV)

### C[C@@](c1cnc[nH]1)([C@@H]1CCC[C@H](C(F)(F)F)C1)[Si](C)(C)C

conformer: shape | ΔE (eV)
1: C1-C2-C3-C4 -9°; C1-C2-C8-C9 63°; C11-C12-C13-F14 -63°; C1-C2-Si18-C19 -39°; C2 on C8 equatorial; C13 on C12 equatorial | 0.000
2: C1-C2-C3-C4 5°; C1-C2-C8-C9 -68°; C11-C12-C13-F14 177°; C1-C2-Si18-C19 44°; C2 on C8 equatorial; C13 on C12 equatorial | 0.033
3: C1-C2-C3-C4 -172°; C1-C2-C8-C9 -70°; C11-C12-C13-F14 177°; C1-C2-Si18-C19 45°; C2 on C8 equatorial; C13 on C12 equatorial | 0.064
4: C1-C2-C3-C4 122°; C1-C2-C8-C9 169°; C11-C12-C13-F14 177°; C1-C2-Si18-C19 -77°; C2 on C8 equatorial; C13 on C12 equatorial | 0.125

### C[C@@](c1cnc[nH]1)([C@H]1CCC[C@@H](C(F)(F)F)C1)[Si](C)(C)C

1: C1-C2-C3-C4 -8°; C1-C2-C8-C9 -62°; C11-C12-C13-F14 -58°; C1-C2-Si18-C19 -39°; C2 on C8 equatorial; C13 on C12 equatorial | 0.000
2: C1-C2-C3-C4 166°; C1-C2-C8-C9 -58°; C11-C12-C13-F14 -58°; C1-C2-Si18-C19 77°; C2 on C8 equatorial; C13 on C12 equatorial | 0.001
3: C1-C2-C3-C4 4°; C1-C2-C8-C9 167°; C11-C12-C13-F14 -178°; C1-C2-Si18-C19 -75°; C2 on C8 equatorial; C13 on C12 equatorial | 0.065
4: C1-C2-C3-C4 8°; C1-C2-C8-C9 72°; C11-C12-C13-F14 -178°; C1-C2-Si18-C19 -165°; C2 on C8 equatorial; C13 on C12 equatorial | 0.117

### C[C@@](c1cnc[nH]1)([C@H]1CCC[C@H](C(F)(F)F)C1)[Si](C)(C)C

1: C1-C2-C3-C4 -8°; C1-C2-C8-C9 -59°; C11-C12-C13-F14 58°; C1-C2-Si18-C19 -40°; C2 on C8 equatorial; C13 on C12 axial | 0.000
2: C1-C2-C3-C4 166°; C1-C2-C8-C9 -57°; C11-C12-C13-F14 -63°; C1-C2-Si18-C19 -165°; C2 on C8 equatorial; C13 on C12 axial | 0.024
3: C1-C2-C3-C4 5°; C1-C2-C8-C9 167°; C11-C12-C13-F14 -61°; C1-C2-Si18-C19 162°; C2 on C8 equatorial; C13 on C12 axial | 0.065
4: C1-C2-C3-C4 11°; C1-C2-C8-C9 -169°; C11-C12-C13-F14 -63°; C1-C2-Si18-C19 -169°; C2 on C8 equatorial; C13 on C12 axial | 0.117
5: C1-C2-C3-C4 164°; C1-C2-C8-C9 -56°; C11-C12-C13-F14 -178°; C1-C2-Si18-C19 -45° | 0.144

### C[C@@H](c1cncc(Br)c1)[C@@H]1CCc2ccccc2C1

1: C1-C2-C3-C4 -116°; C1-C2-C10-C11 176° | 0.000
2: C1-C2-C3-C4 64°; C1-C2-C10-C11 178° | 0.017
3: C1-C2-C3-C4 -133°; C1-C2-C10-C11 -67° | 0.026
4: C1-C2-C3-C4 47°; C1-C2-C10-C11 -66° | 0.044